Bond strengths of NCc1ccnc(C(F)(F)F)n1, computed (gas phase, 298.15 K, from a machine-learned potential, ±0.02 eV)

bond: radicals formed; bond dissociation enthalpy (eV)
C-F: NCc1ccnc([C](F)F)n1 + fluorine atom, [F]; 5.129
C-H: NCc1[c]cnc(C(F)(F)F)n1 + hydrogen atom, [H]; 4.997
C-H: NCc1c[c]nc(C(F)(F)F)n1 + hydrogen atom, [H]; 4.677
C-C: NCc1ccn[c]n1 + F[C](F)F; 4.493
N-H: [NH]Cc1ccnc(C(F)(F)F)n1 + hydrogen atom, [H]; 4.331
C-C: [CH2]N + FC(F)(F)c1n[c]ccn1; 4.087
C-H: N[CH]c1ccnc(C(F)(F)F)n1 + hydrogen atom, [H]; 3.414
C-N: amino radical, [NH2] + [CH2]c1ccnc(C(F)(F)F)n1; 3.312